**Conformers (calculated, gas phase, atoms numbered as in the SMILES, hydrogens last, ±0.4 kJ/mol)**

**CC(=O)[C@@H]1CCC[C@@H](N(C)C)O1**

| conformer | shape | ΔE (kJ/mol) |
| --- | --- | --- |
| 1 | C1-C2-C4-C5 149°; C7-C8-N9-C10 -51°; C2 on C4 equatorial; N9 on C8 axial | 0.00 |
| 2 | C1-C2-C4-C5 -71°; C7-C8-N9-C10 -55°; C2 on C4 equatorial; N9 on C8 axial | 12.67 |
| 3 | C1-C2-C4-C5 158°; C7-C8-N9-C10 -54° | 13.23 |
| 4 | C1-C2-C4-C5 117°; C7-C8-N9-C10 179°; C2 on C4 equatorial; N9 on C8 axial | 14.32 |

**Cc1cnc(Cl)c(C(N)=O)c1**

| conformer | shape | ΔE (kJ/mol) |
| --- | --- | --- |
| 1 | C5-C7-C8-N9 24°; C7-C8-N9-H16 -13° | 0.00 |
| 2 | C5-C7-C8-N9 -17°; C7-C8-N9-H16 178° | 0.00 |